## Conformers (computed, isolated molecules, atoms numbered as in the SMILES, hydrogens last, ±0.4 kJ/mol)

### OCCC[C@H](Br)[C@H]1CO1

conformer	shape	energy above the lowest (kJ/mol)
1	H10-O1-C2-C3 -179°; O1-C2-C3-C4 62°; C2-C3-C4-C5 -177°; C3-C4-C5-Br6 -65°; C4-C5-C7-C8 -146°	0.00
2	H10-O1-C2-C3 55°; O1-C2-C3-C4 56°; C2-C3-C4-C5 -109°; C3-C4-C5-Br6 -175°; C4-C5-C7-C8 -151°; hydrogen bond O1-H···O9 2.10 Å	0.39
3	H10-O1-C2-C3 -65°; O1-C2-C3-C4 -52°; C2-C3-C4-C5 -52°; C3-C4-C5-Br6 -58°; C4-C5-C7-C8 -145°	1.20
4	H10-O1-C2-C3 180°; O1-C2-C3-C4 -61°; C2-C3-C4-C5 179°; C3-C4-C5-Br6 -177°; C4-C5-C7-C8 -153°	1.49
5	H10-O1-C2-C3 68°; O1-C2-C3-C4 62°; C2-C3-C4-C5 -179°; C3-C4-C5-Br6 -176°; C4-C5-C7-C8 -153°	2.49

### OCCC[C@H](Br)[C@@H]1CO1

conformer	shape	energy above the lowest (kJ/mol)
1	H10-O1-C2-C3 -176°; O1-C2-C3-C4 -53°; C2-C3-C4-C5 -52°; C3-C4-C5-Br6 -60°; C4-C5-C7-C8 -91°	0.00
2	H10-O1-C2-C3 179°; O1-C2-C3-C4 61°; C2-C3-C4-C5 -177°; C3-C4-C5-Br6 -65°; C4-C5-C7-C8 -92°	1.95
3	H10-O1-C2-C3 53°; O1-C2-C3-C4 66°; C2-C3-C4-C5 -64°; C3-C4-C5-Br6 -59°; C4-C5-C7-C8 -95°	2.73
4	H10-O1-C2-C3 179°; O1-C2-C3-C4 -70°; C2-C3-C4-C5 73°; C3-C4-C5-Br6 -175°; C4-C5-C7-C8 -97°	3.32
5	H10-O1-C2-C3 66°; O1-C2-C3-C4 59°; C2-C3-C4-C5 -179°; C3-C4-C5-Br6 -71°; C4-C5-C7-C8 20°	3.70

### CS[C@H]1CC[C@@H](C(=O)O)C1=O

conformer	shape	energy above the lowest (kJ/mol)
1	C1-S2-C3-C4 179°; C5-C6-C7-O8 -20°; C6-C7-O9-H21 -10°; hydrogen bond O9-H···O11 1.88 Å	0.00
2	C1-S2-C3-C4 -176°; C5-C6-C7-O8 -121°; C6-C7-O9-H21 179°	8.63
3	C1-S2-C3-C4 169°; C5-C6-C7-O8 -16°; C6-C7-O9-H21 -11°; hydrogen bond O9-H···O11 1.94 Å	11.56
4	C1-S2-C3-C4 -69°; C5-C6-C7-O8 -16°; C6-C7-O9-H21 -11°; hydrogen bond O9-H···O11 1.92 Å	11.71

### CC(=O)CCC(=O)N(C)CC(N)=O

conformer	shape	energy above the lowest (kJ/mol)
1	C1-C2-C4-C5 166°; C2-C4-C5-C6 -60°; C4-C5-C6-O7 -26°; C5-C6-N8-C9 -175°; C6-N8-C10-C11 -100°; hydrogen bond N12-H···O3 2.05 Å	0.00
2	C1-C2-C4-C5 154°; C2-C4-C5-C6 -64°; C4-C5-C6-O7 -4°; C5-C6-N8-C9 -13°; C6-N8-C10-C11 86°; hydrogen bond N12-H···O7 2.09 Å	4.72
3	C1-C2-C4-C5 177°; C2-C4-C5-C6 177°; C4-C5-C6-O7 -8°; C5-C6-N8-C9 11°; C6-N8-C10-C11 -87°; hydrogen bond N12-H···O7 2.07 Å	11.05